Calculated bond dissociation enthalpy by substituent (isolated molecules, 298.15 K, ±2 kJ/mol)

substituent: molecule | product | bond dissociation enthalpy (kJ/mol)
methoxy: COCNC(=O)C(N)S(C)(=O)=O | COCNC(=O)[C](N)S(C)(=O)=O + [H] | 341
vinyl: C=CCNC(=O)C(N)S(C)(=O)=O | C=CCNC(=O)[C](N)S(C)(=O)=O + [H] | 341
acetyl: CC(=O)CNC(=O)C(N)S(C)(=O)=O | CC(=O)CNC(=O)[C](N)S(C)(=O)=O + [H] | 342
mercapto: CS(=O)(=O)C(N)C(=O)NCS | CS(=O)(=O)[C](N)C(=O)NCS + [H] | 344
amino: CS(=O)(=O)C(N)C(=O)NCN | CS(=O)(=O)[C](N)C(=O)NCN + [H] | 345
dimethylamino: CN(C)CNC(=O)C(N)S(C)(=O)=O | CN(C)CNC(=O)[C](N)S(C)(=O)=O + [H] | 362
aminomethyl: CS(=O)(=O)C(N)C(=O)NCCN | CS(=O)(=O)[C](N)C(=O)NCCN + [H] | 366
ethyl: CCCNC(=O)C(N)S(C)(=O)=O | CCCNC(=O)[C](N)S(C)(=O)=O + [H] | 371

methyl: CC(=O)C(C)NC(=O)c1ccccc1 | CC(=O)C(C)N[C]=O + [c]1ccccc1 | 427
ethyl: CCC(NC(=O)c1ccccc1)C(C)=O | CCC(N[C]=O)C(C)=O + [c]1ccccc1 | 427
cyclopropyl: CC(=O)C(NC(=O)c1ccccc1)C1CC1 | CC(=O)C(N[C]=O)C1CC1 + [c]1ccccc1 | 427
methoxy: COC(NC(=O)c1ccccc1)C(C)=O | COC(N[C]=O)C(C)=O + [c]1ccccc1 | 427
methylthio: CSC(NC(=O)c1ccccc1)C(C)=O | CSC(N[C]=O)C(C)=O + [c]1ccccc1 | 428
amino: CC(=O)C(N)NC(=O)c1ccccc1 | CC(=O)C(N)N[C]=O + [c]1ccccc1 | 428
acetoxy: CC(=O)OC(NC(=O)c1ccccc1)C(C)=O | CC(=O)OC(N[C]=O)C(C)=O + [c]1ccccc1 | 430
nitro: CC(=O)C(NC(=O)c1ccccc1)[N+](=O)[O-] | CC(=O)C(N[C]=O)[N+](=O)[O-] + [c]1ccccc1 | 437

phenoxy: O=C(COc1ccccc1)Cc1ccco1 | O=[C]Cc1ccco1 + [CH2]Oc1ccccc1 | 341
dimethylphosphino: CP(C)CC(=O)Cc1ccco1 | [CH2]P(C)C + O=[C]Cc1ccco1 | 342
hydroxy: O=C(CO)Cc1ccco1 | O=[C]Cc1ccco1 + [CH2]O | 350
trifluoromethyl: O=C(Cc1ccco1)CC(F)(F)F | O=[C]Cc1ccco1 + [CH2]C(F)(F)F | 355
methyl: CCC(=O)Cc1ccco1 | [CH2]C + O=[C]Cc1ccco1 | 356
H: CC(=O)Cc1ccco1 | [CH3] + O=[C]Cc1ccco1 | 359